**Conformers, calculated (gas phase, atoms numbered as in the SMILES, hydrogens last, from a machine-learned potential, ±0.4 kJ/mol)**

**C=CC[SiH2]Cc1ccc(Cl)cc1**

conformer: shape, ΔE (kJ/mol)
1: C1-C2-C3-Si4 -114°; C2-C3-Si4-C5 65°; C3-Si4-C5-C6 59°; Si4-C5-C6-C7 77°, 0.00
2: C1-C2-C3-Si4 104°; C2-C3-Si4-C5 60°; C3-Si4-C5-C6 59°; Si4-C5-C6-C7 80°, 2.85
3: C1-C2-C3-Si4 -107°; C2-C3-Si4-C5 -174°; C3-Si4-C5-C6 56°; Si4-C5-C6-C7 84°, 3.78
4: C1-C2-C3-Si4 105°; C2-C3-Si4-C5 -62°; C3-Si4-C5-C6 -180°; Si4-C5-C6-C7 90°, 3.83
5: C1-C2-C3-Si4 106°; C2-C3-Si4-C5 175°; C3-Si4-C5-C6 59°; Si4-C5-C6-C7 84°, 3.86

**C=CC[SiH2]Cl**

1: C1-C2-C3-Si4 99°; C2-C3-Si4-Cl5 175°, 0.00
2: C1-C2-C3-Si4 107°; C2-C3-Si4-Cl5 60°, 0.56
3: C1-C2-C3-Si4 106°; C2-C3-Si4-Cl5 -65°, 1.20
4: C1-C2-C3-Si4 1°; C2-C3-Si4-Cl5 180°, 7.53
5: C1-C2-C3-Si4 -1°; C2-C3-Si4-Cl5 -66°, 7.91

12
C=CC[SiH2]Cl conformer 1, 0.00 kJ/mol
C -0.92 -1.78 -0.38
C -0.04 -1.09 0.36
C 0.82 0.01 -0.17
Si 0.04 1.65 0.24
Cl 1.29 3.18 -0.30
H -1.54 -2.55 0.06
H -1.01 -1.61 -1.44
H 0.02 -1.30 1.42
H 0.93 -0.06 -1.25
H 1.82 -0.03 0.27
H -1.22 1.81 -0.49
H -0.20 1.77 1.69

12
C=CC[SiH2]Cl conformer 2, 0.56 kJ/mol
C -1.65 0.85 -0.91
C -0.35 0.82 -0.64
C 0.24 0.41 0.67
Si 1.05 -1.26 0.60
Cl 2.56 -1.22 -0.79
H -2.02 1.12 -1.89
H -2.39 0.61 -0.15
H 0.36 1.06 -1.43
H -0.54 0.37 1.44
H 0.99 1.14 1.00
H 1.66 -1.61 1.90
H 0.09 -2.30 0.19

12
C=CC[SiH2]Cl conformer 3, 1.20 kJ/mol
C -1.54 -0.63 1.17
C -0.35 -0.87 0.62
C 0.07 -0.42 -0.74
Si 1.26 1.01 -0.69
Cl 0.33 2.64 0.12
H -1.77 -0.95 2.18
H -2.31 -0.10 0.63
H 0.40 -1.40 1.21
H -0.80 -0.12 -1.33
H 0.56 -1.23 -1.28
H 2.42 0.69 0.16
H 1.70 1.38 -2.04

12
C=CC[SiH2]Cl conformer 4, 7.53 kJ/mol
C 1.69 0.23 -0.67
C 0.96 -0.84 -0.37
C -0.43 -0.83 0.19
Si -1.20 0.85 0.46
Cl -3.08 0.55 1.21
H 2.69 0.14 -1.07
H 1.33 1.24 -0.52
H 1.39 -1.82 -0.55
H -0.46 -1.36 1.14
H -1.10 -1.40 -0.47
H -0.45 1.65 1.44
H -1.34 1.60 -0.80

**C=CC[SiH2]c1ccc(Cl)cc1**

1: C1-C2-C3-Si4 103°; C2-C3-Si4-C5 -66°; C3-Si4-C5-C6 74°, 0.00
2: C1-C2-C3-Si4 105°; C2-C3-Si4-C5 54°; C3-Si4-C5-C6 -90°, 0.72
3: C1-C2-C3-Si4 105°; C2-C3-Si4-C5 177°; C3-Si4-C5-C6 93°, 2.38
4: C1-C2-C3-Si4 0°; C2-C3-Si4-C5 -63°; C3-Si4-C5-C6 126°, 8.54
5: C1-C2-C3-Si4 0°; C2-C3-Si4-C5 -180°; C3-Si4-C5-C6 88°, 8.77